## Computed deprotonation enthalpies (gas phase, 298.15 K, ±0.5 kcal/mol)

### C1CCC2CNC2CC1

ion formed: atom | deprotonation enthalpy (kcal/mol)
C1CCC2C[N-]C2CC1: N | 392.1

### C1CCC2CNC3CCCCC23NC1

C1CCC2CNC3CCCCC23[N-]C1: N | 387.4
C1CCC2C[N-]C3CCCCC23NC1: N | 388.6

### C1CCC2CNCC2C1

C1CCC2C[N-]CC2C1: N | 391.4

### C1CCC2CNCCC2COC1

C1CCC2C[N-]CCC2COC1: N | 385.8